Proton affinities, computed (gas phase, 298.15 K, ±2 kJ/mol)

**NCCNS(=O)(=O)c1cccc(CO)c1**

ion formed	atom	proton affinity (kJ/mol)
[NH3+]CCNS(=O)(=O)c1cccc(CO)c1	N	961.8

**COC(CC(N)=O)OC**

ion formed	atom	proton affinity (kJ/mol)
COC(CC(N)=[OH+])OC	O	921.8

**c1ccc(C2CN2)cc1**

ion formed	atom	proton affinity (kJ/mol)
c1ccc(C2C[NH2+]2)cc1	N	927.3

**C[Si](C)(C)CC(=O)C(=O)CC1CO1**

ion formed	atom	proton affinity (kJ/mol)
C[Si](C)(C)CC(=[OH+])C(=O)CC1CO1	O	885.9
C[Si](C)(C)CC(=O)C(=O)CC1C[OH+]1	O	849.8